Reaction energies (calculated, isolated molecules, 298.15 K, ±0.7 kcal/mol)

reaction                                                                                        ΔH (kcal/mol)  ΔG (kcal/mol)
C#Cc1cccc(OCCC)c1 + nitric acid (O[N+](=O)[O-]) -> C#Cc1ccc([N+](=O)[O-])c(OCCC)c1 + water (O)  -25.1          -23.7
C#Cc1cccc(OCCC)c1 + hydrogen ([H][H]) -> C=Cc1cccc(OCCC)c1                                      -40.7          -32.0
C#Cc1cccc(OCCC)c1 + methane (C) -> C#Cc1cccc(OC)c1 + propane (CCC)                              5.9            4.4
C#Cc1cccc(OCCC)c1 + methane (C) -> C#Cc1cccc(OCC)c1 + ethane (CC)                               2.6            1.7